**Geometry (computed, gas phase, Å, at the energy minimum)**

CN(C)/C=C/C=C/[S@@](C)=O, C7H13NOS:

23
CN(C)/C=C/C=C/[S@@](C)=O C7H13NOS
C 4.58 -0.37 0.67
H 4.13 -1.23 0.17
H -3.04 0.43 1.38
H -2.36 -1.21 1.44
H -0.50 -0.02 1.34
N -2.52 -0.43 -0.48
H -4.01 -0.97 0.86
C -0.27 0.11 0.29
H 4.51 -0.47 1.76
H 5.61 -0.24 0.37
C -1.22 -0.04 -0.66
O 3.61 1.05 -1.32
S 3.68 1.10 0.16
C 2.10 0.60 0.78
C 1.08 0.44 -0.08
H -0.95 0.13 -1.70
H -3.05 0.02 -2.44
H -3.82 1.07 -1.23
C -3.49 0.05 -1.45
H 2.01 0.53 1.85
H 1.31 0.58 -1.14
H -4.37 -0.60 -1.44
C -3.01 -0.54 0.87

Rotational constants (GHz): 3.508, 0.355, 0.335

CN(C)/C=C/C=C/[N+](=O)[O-], C6H10N2O2:

20
CN(C)/C=C/C=C/[N+](=O)[O-] C6H10N2O2
H -3.35 -0.76 0.72
H -1.81 -0.14 3.07
C 2.31 1.16 -1.51
H 1.11 -0.46 -2.01
O 2.77 0.20 -3.56
O 3.96 1.89 -2.88
H -2.82 -1.94 1.94
N 3.06 1.07 -2.74
C -0.48 -0.61 0.09
H -0.66 -1.33 -0.71
C -1.22 0.21 2.23
C 0.51 0.31 -0.07
N -1.28 -0.77 1.17
C -2.54 -1.45 1.01
H 2.65 1.96 -0.88
H -2.45 -2.21 0.23
H -1.59 1.19 1.91
C 1.31 0.30 -1.26
H 0.70 1.06 0.68
H -0.19 0.33 2.57

Rotational constants (GHz): 4.854, 0.418, 0.388

CN(C)/C=C\C=C\[N+](=O)[O-], C6H10N2O2:

20
CN(C)/C=C\C=C\[N+](=O)[O-] C6H10N2O2
H -0.28 0.28 -1.90
H -2.02 -0.40 1.44
O 3.55 1.16 -0.55
C -0.51 -0.73 -1.56
C 1.21 0.52 0.68
H -3.19 0.07 -1.41
H 0.42 -1.21 -1.24
C -2.86 -0.83 -0.88
H -0.91 -1.30 -2.40
C -1.18 -0.30 0.76
H -0.09 0.37 2.37
H -3.48 -0.97 0.00
N -1.47 -0.75 -0.49
H 2.34 1.15 2.42
C 2.27 0.98 1.36
C -0.03 0.19 1.31
H 1.35 0.42 -0.39
O 4.41 1.73 1.35
N 3.49 1.31 0.66
H -3.01 -1.69 -1.54

Rotational constants (GHz): 3.942, 0.510, 0.456